# Bond dissociation enthalpy by substituent (calculated, isolated molecules, 298.15 K, machine-learned potential, ±0.4 kcal/mol)

substituent: molecule | product | bond dissociation enthalpy (kcal/mol)
tert-butyl: CC(C)(C)CC(Cl)C=O | CC(C)(C)C[CH]Cl + [CH]=O | 77.7
H: CC(Cl)C=O | C[CH]Cl + [CH]=O | 79.3
4-cyanophenyl: N#Cc1ccc(CC(Cl)C=O)cc1 | N#Cc1ccc(C[CH]Cl)cc1 + [CH]=O | 79.5
4-chlorophenyl: O=CC(Cl)Cc1ccc(Cl)cc1 | [CH]=O + Cl[CH]Cc1ccc(Cl)cc1 | 79.5
propynyl: CC#CCC(Cl)C=O | CC#CC[CH]Cl + [CH]=O | 79.7
chloromethyl: O=CC(Cl)CCCl | [CH]=O + Cl[CH]CCCl | 80.0
amino: NCC(Cl)C=O | NC[CH]Cl + [CH]=O | 80.1
hydroxy: O=CC(Cl)CO | [CH]=O + OC[CH]Cl | 81.1